Computed reaction thermochemistry (gas phase, 298.15 K, machine-learned potential, ±2 kJ/mol)

reaction                                                     type                                                                heat of reaction (kJ/mol)
NC(CF)CCCO ⇌ C=CCC(N)CF + O                                  reverse of the addition of water to the C=C bond                    41
CC(O)CC(N)CF ⇌ C=CCC(N)CF + O                                reverse of the addition of water to the C=C bond                    53
CCCC(N)CF ⇌ C=CCC(N)CF + [H][H]                              reverse of the hydrogenation of the C=C bond                        125
CC(Cl)CC(N)CF ⇌ C=CCC(N)CF + Cl                              reverse of the addition of hydrogen chloride to the C=C bond        76
NC(CF)CC1CC=CCC1 ⇌ C=CCC(N)CF + C=CC=C                       reverse of the Diels-Alder reaction with 1,3-butadiene              161
NC(CF)CCCCl ⇌ C=CCC(N)CF + Cl                                reverse of the addition of hydrogen chloride to the C=C bond        62
C=CCC(N)(Cl)CF + Cl ⇌ C=CCC(N)CF + ClCl                      reverse of the chlorination of a saturated carbon                   149
NC(CF)CCCBr ⇌ C=CCC(N)CF + Br                                reverse of the addition of hydrogen bromide to the C=C bond         70
C=C + CCC(N)CS ⇌ C=CCC(N)CS + C                              reverse of the exchange of groups with methane                      -26
NC(CS)CCCO ⇌ C=CCC(N)CS + O                                  reverse of the addition of water to the C=C bond                    31
CC(Cl)CC(N)CS ⇌ C=CCC(N)CS + Cl                              reverse of the addition of hydrogen chloride to the C=C bond        71
CC(O)CC(N)CS ⇌ C=CCC(N)CS + O                                reverse of the addition of water to the C=C bond                    58
C=CCC(C)N + CS ⇌ C=CCC(N)CS + C                              reverse of the exchange of groups with methane                      -20
NC(CS)CC(Br)CBr ⇌ C=CCC(N)CS + BrBr                          reverse of the addition of bromine to the C=C bond                  117
C=CC(Cl)C(N)CS + Cl ⇌ C=CCC(N)CS + ClCl                      reverse of the chlorination of a saturated carbon                   124
C=CCC(N)C(S)Cl + Cl ⇌ C=CCC(N)CS + ClCl                      reverse of the chlorination of a saturated carbon                   123
C=CCC(N)(Cl)CSC + Cl ⇌ C=CCC(N)CSC + ClCl                    reverse of the chlorination of a saturated carbon                   152
C=CCC(N)CSCCl + Cl ⇌ C=CCC(N)CSC + ClCl                      reverse of the chlorination of a saturated carbon                   117
CSCC(N)CCCBr ⇌ C=CCC(N)CSC + Br                              reverse of the addition of hydrogen bromide to the C=C bond         70
CSCC(N)CCCCl ⇌ C=CCC(N)CSC + Cl                              reverse of the addition of hydrogen chloride to the C=C bond        58
C=CCC(N)CS(C)=O + O ⇌ C=CCC(N)CSC + OO                       reverse of the oxidation of the sulfur atom with hydrogen peroxide  217
CCCC(N)CSC ⇌ C=CCC(N)CSC + [H][H]                            reverse of the hydrogenation of the C=C bond                        124
CSCC(N)CC(C)Cl ⇌ C=CCC(N)CSC + Cl                            reverse of the addition of hydrogen chloride to the C=C bond        73
C=C + CCC(N)CSC ⇌ C=CCC(N)CSC + C                            reverse of the exchange of groups with methane                      -21
C=CCC(N)(Cl)[N+](=O)[O-] + Cl ⇌ C=CCC(N)[N+](=O)[O-] + ClCl  reverse of the chlorination of a saturated carbon                   112
C=CC + CC(N)[N+](=O)[O-] ⇌ C=CCC(N)[N+](=O)[O-] + C          reverse of the exchange of groups with methane                      -11
C=CCC(N)N + 2 O ⇌ C=CCC(N)[N+](=O)[O-] + 3 [H][H]            reverse of the reduction of the nitro group with hydrogen           426
NC(CC1CC=CCC1)[N+](=O)[O-] ⇌ C=CCC(N)[N+](=O)[O-] + C=CC=C   reverse of the Diels-Alder reaction with 1,3-butadiene              165
C=C + CCC(N)[N+](=O)[O-] ⇌ C=CCC(N)[N+](=O)[O-] + C          reverse of the exchange of groups with methane                      -22
CC(Br)CC(N)[N+](=O)[O-] ⇌ C=CCC(N)[N+](=O)[O-] + Br          reverse of the addition of hydrogen bromide to the C=C bond         80
CC(Cl)CC(N)[N+](=O)[O-] ⇌ C=CCC(N)[N+](=O)[O-] + Cl          reverse of the addition of hydrogen chloride to the C=C bond        72
NC(CCCCl)[N+](=O)[O-] ⇌ C=CCC(N)[N+](=O)[O-] + Cl            reverse of the addition of hydrogen chloride to the C=C bond        59